Electron affinities of radicals (calculated, gas phase, 298.15 K, from a machine-learned potential, ±0.02 eV)

{"radical": "[CH2]C(=O)c1ccc(C(C)(C)C)cc1", "anion": "[CH2-]C(=O)c1ccc(C(C)(C)C)cc1", "electron_affinity_ev": 2.040}